# Reaction thermochemistry (calculated, gas phase, 298.15 K, ±0.9 kcal/mol)

| reaction | heat of reaction (kcal/mol) | Gibbs energy of reaction (kcal/mol) | log10 K |
| --- | --- | --- | --- |
| CS(=O)(=O)c1cccc(C(=O)NCCl)c1 + ClCl -> CS(=O)(=O)c1cc(Cl)cc(C(=O)NCCl)c1 + Cl | -27.7 | -27.1 | 19.9 |
| CS(=O)(=O)c1cccc(C(=O)NCCl)c1 + O[N+](=O)[O-] -> CS(=O)(=O)c1cc(C(=O)NCCl)ccc1[N+](=O)[O-] + O | -22.0 | -20.1 | 14.8 |
| CS(=O)(=O)c1cccc(C(=O)NC[N+](=O)[O-])c1 + ClCl -> O=C(NC[N+](=O)[O-])c1cccc(S(=O)(=O)CCl)c1 + Cl | -22.5 | -21.7 | 15.9 |
| CS(=O)(=O)c1cccc(C(=O)NC[N+](=O)[O-])c1 + 3 [H][H] -> CS(=O)(=O)c1cccc(C(=O)NCN)c1 + 2 O | -107.0 | -104.0 | 76.3 |
| CSCNC(=O)c1cccc(-c2ccccc2)c1 + ClCl -> CSCNC(=O)c1cc(-c2ccccc2)ccc1Cl + Cl | -27.2 | -26.5 | 19.4 |
| CSCNC(=O)c1cccc(-c2ccccc2)c1 + O[N+](=O)[O-] -> CSCNC(=O)c1cccc(-c2ccccc2)c1[N+](=O)[O-] + O | -23.2 | -21.6 | 15.8 |
| CSCNC(=O)c1cccc(C(=O)O)c1 + ClCl -> CSC(Cl)NC(=O)c1cccc(C(=O)O)c1 + Cl | -27.1 | -26.7 | 19.5 |
| CSCNC(=O)c1cccc(C(=O)O)c1 + ClCl -> CSCNC(=O)c1cc(C(=O)O)ccc1Cl + Cl | -26.5 | -25.7 | 18.9 |